Calculated bond lengths and angles (gas phase, atoms numbered as in the SMILES, hydrogens last):

Brc1cc2cccc(Br)c2[nH]1

| bond | length (Å) |
| --- | --- |
| Br1-C2 | 1.859 |
| C2:C3 | 1.364 |
| C3:C4 | 1.435 |
| C4:C5 | 1.401 |
| C5:C6 | 1.383 |
| C6:C7 | 1.406 |
| C7:C8 | 1.380 |
| C8-Br9 | 1.885 |
| C8:C10 | 1.390 |
| C10:N11 | 1.370 |
| N11:C2 | 1.373 |
| C10:C4 | 1.412 |

| angle | value (degrees) |
| --- | --- |
| Br1-C2-C3 | 129.5 |
| Br1-C2-N11 | 119.6 |
| C3-C2-N11 | 110.9 |
| C2-C3-C4 | 106.1 |
| C3-C4-C5 | 134.1 |
| C3-C4-C10 | 106.8 |
| C5-C4-C10 | 119.1 |
| C4-C5-C6 | 118.8 |
| C5-C6-C7 | 121.6 |
| C6-C7-C8 | 119.9 |
| C7-C8-Br9 | 121.9 |
| C7-C8-C10 | 118.9 |
| Br9-C8-C10 | 119.2 |
| C8-C10-N11 | 130.3 |

Brc1cccc2cc(C3CC3)[nH]c12

| bond | length (Å) |
| --- | --- |
| Br1-C2 | 1.888 |
| C2:C3 | 1.381 |
| C3:C4 | 1.405 |
| C4:C5 | 1.385 |
| C5:C6 | 1.400 |
| C6:C7 | 1.433 |
| C7:C8 | 1.370 |
| C8-C9 | 1.468 |
| C9-C10 | 1.509 |
| C10-C11 | 1.499 |
| C8:N12 | 1.381 |
| N12:C13 | 1.369 |
| C13:C2 | 1.388 |
| C13:C6 | 1.412 |
| C11-C9 | 1.509 |

| angle | value (degrees) |
| --- | --- |
| Br1-C2-C3 | 121.8 |
| Br1-C2-C13 | 119.0 |
| C3-C2-C13 | 119.2 |
| C2-C3-C4 | 119.7 |
| C3-C4-C5 | 121.6 |
| C4-C5-C6 | 119.0 |
| C5-C6-C7 | 134.8 |
| C5-C6-C13 | 119.0 |
| C7-C6-C13 | 106.2 |
| C6-C7-C8 | 107.6 |
| C7-C8-C9 | 129.2 |
| C7-C8-N12 | 108.9 |
| C9-C8-N12 | 121.9 |
| C8-C9-C10 | 120.6 |

C#Cc1cc2cccc(C)c2[nH]1

| bond | length (Å) |
| --- | --- |
| C1#C2 | 1.208 |
| C2-C3 | 1.417 |
| C3:C4 | 1.373 |
| C4:C5 | 1.428 |
| C5:C6 | 1.404 |
| C6:C7 | 1.380 |
| C7:C8 | 1.409 |
| C8:C9 | 1.384 |
| C9-C10 | 1.499 |
| C9:C11 | 1.400 |
| C11:N12 | 1.372 |
| N12:C3 | 1.382 |
| C11:C5 | 1.410 |

| angle | value (degrees) |
| --- | --- |
| C1-C2-C3 | 179.2 |
| C2-C3-C4 | 130.0 |
| C2-C3-N12 | 120.9 |
| C4-C3-N12 | 109.1 |
| C3-C4-C5 | 107.1 |
| C4-C5-C6 | 134.0 |
| C4-C5-C11 | 107.0 |
| C6-C5-C11 | 119.0 |
| C5-C6-C7 | 118.4 |
| C6-C7-C8 | 121.3 |
| C7-C8-C9 | 122.1 |
| C8-C9-C10 | 123.2 |
| C8-C9-C11 | 115.8 |
| C10-C9-C11 | 121.0 |

C#Cc1cc2cccc(C=C)c2[nH]1

| bond | length (Å) |
| --- | --- |
| C1#C2 | 1.207 |
| C2-C3 | 1.417 |
| C3:C4 | 1.372 |
| C4:C5 | 1.428 |
| C5:C6 | 1.402 |
| C6:C7 | 1.381 |
| C7:C8 | 1.404 |
| C8:C9 | 1.391 |
| C9-C10 | 1.464 |
| C10=C11 | 1.339 |
| C9:C12 | 1.405 |
| C12:N13 | 1.371 |
| N13:C3 | 1.383 |
| C12:C5 | 1.413 |

| angle | value (degrees) |
| --- | --- |
| C1-C2-C3 | 179.1 |
| C2-C3-C4 | 130.0 |
| C2-C3-N13 | 120.8 |
| C4-C3-N13 | 109.2 |
| C3-C4-C5 | 107.0 |
| C4-C5-C6 | 133.3 |
| C4-C5-C12 | 107.2 |
| C6-C5-C12 | 119.6 |
| C5-C6-C7 | 118.5 |
| C6-C7-C8 | 121.0 |
| C7-C8-C9 | 122.5 |
| C8-C9-C10 | 119.9 |
| C8-C9-C12 | 115.9 |
| C10-C9-C12 | 124.2 |

C#Cc1cc2cccc(Cl)c2[nH]1

| bond | length (Å) |
| --- | --- |
| C1#C2 | 1.207 |
| C2-C3 | 1.417 |
| C3:C4 | 1.374 |
| C4:C5 | 1.429 |
| C5:C6 | 1.403 |
| C6:C7 | 1.382 |
| C7:C8 | 1.408 |
| C8:C9 | 1.379 |
| C9-Cl10 | 1.730 |
| C9:C11 | 1.393 |
| C11:N12 | 1.364 |
| N12:C3 | 1.382 |
| C11:C5 | 1.412 |

| angle | value (degrees) |
| --- | --- |
| C1-C2-C3 | 179.3 |
| C2-C3-C4 | 129.8 |
| C2-C3-N12 | 120.9 |
| C4-C3-N12 | 109.3 |
| C3-C4-C5 | 107.1 |
| C4-C5-C6 | 134.4 |
| C4-C5-C11 | 106.5 |
| C6-C5-C11 | 119.2 |
| C5-C6-C7 | 118.8 |
| C6-C7-C8 | 121.6 |
| C7-C8-C9 | 120.1 |
| C8-C9-Cl10 | 122.0 |
| C8-C9-C11 | 118.9 |
| Cl10-C9-C11 | 119.2 |

C#Cc1cc2cccc(NC(C)=O)c2[nH]1

| bond | length (Å) |
| --- | --- |
| C1#C2 | 1.207 |
| C2-C3 | 1.418 |
| C3:C4 | 1.374 |
| C4:C5 | 1.426 |
| C5:C6 | 1.401 |
| C6:C7 | 1.380 |
| C7:C8 | 1.403 |
| C8:C9 | 1.387 |
| C9-N10 | 1.416 |
| N10-C11 | 1.360 |
| C11-C12 | 1.509 |
| C11=O13 | 1.221 |
| C9:C14 | 1.402 |
| C14:N15 | 1.367 |
| N15:C3 | 1.378 |
| C14:C5 | 1.418 |

| angle | value (degrees) |
| --- | --- |
| C1-C2-C3 | 179.7 |
| C2-C3-C4 | 129.4 |
| C2-C3-N15 | 120.9 |
| C4-C3-N15 | 109.6 |
| C3-C4-C5 | 106.9 |
| C4-C5-C6 | 133.0 |
| C4-C5-C14 | 106.6 |
| C6-C5-C14 | 120.4 |
| C5-C6-C7 | 118.4 |
| C6-C7-C8 | 120.9 |
| C7-C8-C9 | 122.0 |
| C8-C9-N10 | 117.3 |
| C8-C9-C14 | 117.3 |
| N10-C9-C14 | 125.2 |